Computed bond lengths and angles of C=C[C@H](OC/C=C/CF)c1ccco1 (gas phase, atoms numbered as in the SMILES, hydrogens last):

bond: length (Å)
C1=C2: 1.330
C2-C3: 1.497
C3-O4: 1.429
O4-C5: 1.410
C5-C6: 1.500
C6=C7: 1.332
C7-C8: 1.487
C8-F9: 1.396
C3-C10: 1.491
C10:C11: 1.358
C11:C12: 1.432
C12:C13: 1.355
C13:O14: 1.359
O14:C10: 1.362

angle: value (degrees)
C1-C2-C3: 122.9
C2-C3-O4: 106.5
C2-C3-C10: 112.3
O4-C3-C10: 111.3
C3-O4-C5: 113.3
O4-C5-C6: 113.3
C5-C6-C7: 124.6
C6-C7-C8: 122.7
C7-C8-F9: 109.8
C3-C10-C11: 132.6
C3-C10-O14: 117.2
C11-C10-O14: 110.2
C10-C11-C12: 106.4
C11-C12-C13: 105.8